**Tautomers (computed, gas phase, 298.15 K, from a machine-learned potential, ±1.5 kJ/mol)**

tautomer A       tautomer B       ΔH (A to B) (kJ/mol)  ΔG (A to B) (kJ/mol)
C=C(O)C=C(C)CCl  CC(=O)C=C(C)CCl  -46.8                 -49.8
C=C(O)CC(=C)CCl  CC(=O)C=C(C)CCl  -54.5                 -58.0
C=C(CCl)CC(C)=O  CC(=O)C=C(C)CCl  -5.2                  -6.3
C=C(C=C(C)O)CCl  CC(=O)C=C(C)CCl  -37.8                 -40.9
N#CCOC(O)=NCO    N#CCOC(=O)NCO    -76.8                 -79.2
CC(O)=CC1COOC1   CC(=O)CC1COOC1   -37.4                 -42.9
C=C(O)CC1COOC1   CC(=O)CC1COOC1   -52.8                 -55.8
C#Cc1n[nH]cc1F   C#Cc1[nH]ncc1F   -4.0                  -4.2